# Calculated reaction enthalpies from bond strengths (isolated molecules, 298.15 K, bond dissociation enthalpies in kJ/mol, ±2 kJ/mol)

C1=CC(c2cccs2)C=C1 + chlorine (ClCl) -> ClC1C=CC=C1 + 2-chlorothiophene (Clc1cccs1)
Broken: C-C in C1=CC(c2cccs2)C=C1 371, Cl-Cl in chlorine (ClCl) 242
Formed: C-Cl in ClC1C=CC=C1 266, C-Cl in 2-chlorothiophene (Clc1cccs1) 409
ΔH = 613 - 675 = -62 kJ/mol